Conformers of CSC1(OC[C@H]2CC[C@H](C#Cc3c[nH]nn3)C2)Cc2nonc2C1 (computed, gas phase, atoms numbered as in the SMILES, hydrogens last, machine-learned potential, ±0.1 kcal/mol)

conformer: shape | relative energy (kcal/mol)
1: C1-S2-C3-O4 -57°; S2-C3-O4-C5 -55°; C3-O4-C5-C6 -149°; O4-C5-C6-C7 -60° | 0.00
2: C1-S2-C3-O4 57°; S2-C3-O4-C5 53°; C3-O4-C5-C6 158°; O4-C5-C6-C7 -66° | 0.69
3: C1-S2-C3-O4 61°; S2-C3-O4-C5 65°; C3-O4-C5-C6 -171°; O4-C5-C6-C7 -61° | 0.75
4: C1-S2-C3-O4 58°; S2-C3-O4-C5 53°; C3-O4-C5-C6 157°; O4-C5-C6-C7 -59° | 1.10
5: C1-S2-C3-O4 56°; S2-C3-O4-C5 63°; C3-O4-C5-C6 -177°; O4-C5-C6-C7 64° | 1.23